Conformers (computed, isolated molecules, atoms numbered as in the SMILES, hydrogens last, machine-learned potential, ±0.4 kJ/mol)

O=C(Nc1cnnnc1)Nc1cc[nH]c1CCO:

| conformer | shape | ΔE (kJ/mol) |
| --- | --- | --- |
| 1 | O1-C2-N3-C4 0°; C2-N3-C4-C5 -177°; O1-C2-N10-C11 179°; C2-N10-C11-C12 -93°; N14-C15-C16-C17 54°; hydrogen bond N14-H···O18 2.21 Å | 0.0 |
| 2 | O1-C2-N3-C4 1°; C2-N3-C4-C5 177°; O1-C2-N10-C11 -177°; C2-N10-C11-C12 86°; N14-C15-C16-C17 -42°; hydrogen bond N14-H···O18 2.15 Å | 2.8 |
| 3 | O1-C2-N3-C4 -1°; C2-N3-C4-C5 -179°; O1-C2-N10-C11 -8°; C2-N10-C11-C12 -118°; N14-C15-C16-C17 61°; hydrogen bond N14-H···O18 2.29 Å | 14.6 |
| 4 | O1-C2-N3-C4 -1°; C2-N3-C4-C5 6°; O1-C2-N10-C11 -8°; C2-N10-C11-C12 -119°; N14-C15-C16-C17 -43°; hydrogen bond N14-H···O18 2.13 Å | 18.3 |
| 5 | O1-C2-N3-C4 2°; C2-N3-C4-C5 -175°; O1-C2-N10-C11 4°; C2-N10-C11-C12 -3°; N14-C15-C16-C17 142°; hydrogen bond N10-H···O18 1.85 Å | 20.0 |

O=[N+]([O-])c1ccc(-c2ccncc2)s1:

| conformer | shape | ΔE (kJ/mol) |
| --- | --- | --- |
| 1 | O1-N2-C4-C5 0°; C6-C7-C8-C9 25° | 0.0 |
| 2 | O1-N2-C4-C5 0°; C6-C7-C8-C9 -180° | 0.9 |

Cc1nc(F)nc2nnnc(/N=N/c3cscn3)c12:

| conformer | shape | ΔE (kJ/mol) |
| --- | --- | --- |
| 1 | N10-C11-N12-N13 51°; N12-N13-C14-C15 176° | 0.0 |
| 2 | N10-C11-N12-N13 -64°; N12-N13-C14-C15 -17° | 6.6 |

C=CCCN(C=O)COC(F)(F)F:

| conformer | shape | ΔE (kJ/mol) |
| --- | --- | --- |
| 1 | C1-C2-C3-C4 119°; C2-C3-C4-N5 -59°; C3-C4-N5-C6 96°; C4-N5-C6-O7 4°; C4-N5-C8-O9 80° | 0.0 |
| 2 | C1-C2-C3-C4 -115°; C2-C3-C4-N5 -175°; C3-C4-N5-C6 79°; C4-N5-C6-O7 3°; C4-N5-C8-O9 75° | 0.3 |
| 3 | C1-C2-C3-C4 -116°; C2-C3-C4-N5 -177°; C3-C4-N5-C6 89°; C4-N5-C6-O7 -4°; C4-N5-C8-O9 -76° | 1.2 |
| 4 | C1-C2-C3-C4 109°; C2-C3-C4-N5 58°; C3-C4-N5-C6 83°; C4-N5-C6-O7 -5°; C4-N5-C8-O9 -75° | 1.2 |
| 5 | C1-C2-C3-C4 -114°; C2-C3-C4-N5 -179°; C3-C4-N5-C6 -77°; C4-N5-C6-O7 -4°; C4-N5-C8-O9 -74° | 1.3 |

O=C(O)N(C(=O)c1cc[nH]c1)c1onc2nccc(O)c12:

| conformer | shape | ΔE (kJ/mol) |
| --- | --- | --- |
| 1 | O1-C2-O3-H22 176°; O1-C2-N4-C5 -176°; C2-N4-C5-O6 0°; N4-C5-C7-C8 19°; C2-N4-C12-O13 89°; hydrogen bond O3-H···O6 1.60 Å | 0.0 |
| 2 | O1-C2-O3-H22 -2°; O1-C2-N4-C5 4°; C2-N4-C5-O6 126°; N4-C5-C7-C8 -12°; C2-N4-C12-O13 75°; hydrogen bond O20-H···O6 1.76 Å | 10.8 |
| 3 | O1-C2-O3-H22 0°; O1-C2-N4-C5 -178°; C2-N4-C5-O6 49°; N4-C5-C7-C8 14°; C2-N4-C12-O13 -140°; hydrogen bond O20-H···O1 1.72 Å | 13.3 |
| 4 | O1-C2-O3-H22 1°; O1-C2-N4-C5 -174°; C2-N4-C5-O6 110°; N4-C5-C7-C8 -8°; C2-N4-C12-O13 146°; hydrogen bond O20-H···O1 1.71 Å | 20.2 |

C=Cn1c(/C=N/O[Si](C)(C)C)ccc1C(F)(F)F:

| conformer | shape | ΔE (kJ/mol) |
| --- | --- | --- |
| 1 | C1-C2-N3-C4 34°; N3-C4-C5-N6 -163°; C5-N6-O7-Si8 179°; N6-O7-Si8-C9 61°; C13-C14-C15-F16 1° | 0.0 |
| 2 | C1-C2-N3-C4 127°; N3-C4-C5-N6 -1°; C5-N6-O7-Si8 175°; N6-O7-Si8-C9 178°; C13-C14-C15-F16 7° | 0.5 |
| 3 | C1-C2-N3-C4 122°; N3-C4-C5-N6 4°; C5-N6-O7-Si8 -179°; N6-O7-Si8-C9 -58°; C13-C14-C15-F16 -111° | 0.5 |
| 4 | C1-C2-N3-C4 39°; N3-C4-C5-N6 15°; C5-N6-O7-Si8 -178°; N6-O7-Si8-C9 62°; C13-C14-C15-F16 3° | 6.9 |